## Torsional energies (computed, isolated molecules, the rest relaxed at each angle, atoms numbered as in the SMILES, hydrogens last, ±0.1 kcal/mol)

### vinyl acetate, C=COC(C)=O

C2-O3-C4-C5 angle (degrees): torsional energy (kcal/mol)
-150: 2.1
-120: 7.4
-90: 11.2
-60: 10.0
-30: 7.5
0: 6.7
30: 7.5
60: 10.0
90: 11.2
120: 7.4
150: 2.1
180: 0.0

### CS(=O)(=O)[C@@H]1CCCC1=O

C1-S2-C5-C6 angle (degrees): torsional energy (kcal/mol)
-150: 2.4
-120: 6.2
-90: 5.9
-60: 4.3
-30: 6.4
0: 9.4
30: 8.6
60: 5.1
90: 3.8
120: 4.7
150: 2.6
180: 0.0